Bond strengths of CC(C)C=CC1CC1 (calculated, gas phase, 298.15 K, from a machine-learned potential, ±0.5 kcal/mol)

| bond | radicals formed | bond dissociation enthalpy (kcal/mol) |
| --- | --- | --- |
| C-C | [CH]=CC(C)C + [CH]1CC1 | 109.8 |
| C-H | CC(C)C=CC1[CH]C1 + hydrogen atom ([H]) | 108.6 |
| C-H | CC(C)[C]=CC1CC1 + hydrogen atom ([H]) | 108.5 |
| C-H | CC(C)C=[C]C1CC1 + hydrogen atom ([H]) | 106.7 |
| C-H | [CH2]C(C)C=CC1CC1 + hydrogen atom ([H]) | 101.9 |
| C-C | isopropyl radical (C[CH]C) + [CH]=CC1CC1 | 98.5 |
| C-H | CC(C)C=C[C]1CC1 + hydrogen atom ([H]) | 94.9 |
| C-H | C[C](C)C=CC1CC1 + hydrogen atom ([H]) | 82.4 |
| C-C | methyl radical ([CH3]) + C[CH]C=CC1CC1 | 73.7 |